Bond strengths of C=C(COC=C[Si](C)(C)C)c1ccc(C#N)cc1, computed (isolated molecules, 298.15 K, machine-learned potential, ±3 kJ/mol)

bond	radicals formed	bond dissociation enthalpy (kJ/mol)
C-C	C=C(COC=C[Si](C)(C)C)c1cc[c]cc1 + [C]#N	562
C-C	C=[C]COC=C[Si](C)(C)C + N#Cc1cc[c]cc1	484
C-H	C=C(COC=C[Si](C)(C)C)c1c[c]c(C#N)cc1 + [H]	478
C-H	C=C(COC=C[Si](C)(C)C)c1[c]cc(C#N)cc1 + [H]	470
C-H	[CH]=C(COC=C[Si](C)(C)C)c1ccc(C#N)cc1 + [H]	468
C-Si	[CH]=COCC(=C)c1ccc(C#N)cc1 + C[Si](C)C	448
C-H	C=C(CO[C]=C[Si](C)(C)C)c1ccc(C#N)cc1 + [H]	445
C-H	C=C(COC=[C][Si](C)(C)C)c1ccc(C#N)cc1 + [H]	437
C-H	[CH2][Si](C)(C)C=COCC(=C)c1ccc(C#N)cc1 + [H]	424
C-O	C=C(C[O])c1ccc(C#N)cc1 + [CH]=C[Si](C)(C)C	421
C-Si	C=C(COC=C[Si](C)C)c1ccc(C#N)cc1 + [CH3]	383
C-C	C=[C]c1ccc(C#N)cc1 + [CH2]OC=C[Si](C)(C)C	376
C-H	C=C([CH]OC=C[Si](C)(C)C)c1ccc(C#N)cc1 + [H]	348
C-O	[CH2]C(=C)c1ccc(C#N)cc1 + C[Si](C)(C)C=C[O]	214